## Proton affinities, calculated (gas phase, 298.15 K, ±2 kJ/mol)

### COc1nsnc1C(F)(F)F

ion formed             atom  proton affinity (kJ/mol)
COc1ns[nH+]c1C(F)(F)F  N     805.6
COc1[nH+]snc1C(F)(F)F  N     803.7
C[OH+]c1nsnc1C(F)(F)F  O     707.1

### COc1ccc(CCl)cc1

ion formed           atom  proton affinity (kJ/mol)
C[OH+]c1ccc(CCl)cc1  O     776.1

### NC(=O)c1cc([N+](=O)[O-])[nH]n1

ion formed                          atom  proton affinity (kJ/mol)
NC(=[OH+])c1cc([N+](=O)[O-])[nH]n1  O     855.5
NC(=O)c1cc([N+](=O)[O-])[nH][nH+]1  N     822.1

### O=C(CC1CNNC1)C1(CO)CCCS1

ion formed                     atom  proton affinity (kJ/mol)
O=C(CC1CN[NH2+]C1)C1(CO)CCCS1  N     993.8
O=C(CC1CNNC1)C1(CO)CCC[SH+]1   S     875.7

### SCC=Cc1cccc(Cl)c1

ion formed              atom  proton affinity (kJ/mol)
[SH2+]CC=Cc1cccc(Cl)c1  S     797.6

### Nc1ccc(S)[nH]1

ion formed           atom  proton affinity (kJ/mol)
[NH3+]c1ccc(S)[nH]1  N     854.5
Nc1ccc([SH2+])[nH]1  S     808.4

### C#CCCC(=O)OC(C=C)C=O

ion formed                atom  proton affinity (kJ/mol)
C#CCCC(=[OH+])OC(C=C)C=O  O     855.4
C#CCCC(=O)[OH+]C(C=C)C=O  O     795.6

### C=CCOC=CSC

ion formed      atom  proton affinity (kJ/mol)
C=CCOC=C[SH+]C  S     866.3
C=CC[OH+]C=CSC  O     822.1

### COCCC(=O)OC(C)CS(C)(=O)=O

ion formed                     atom  proton affinity (kJ/mol)
COCCC(=[OH+])OC(C)CS(C)(=O)=O  O     912.8
C[OH+]CCC(=O)OC(C)CS(C)(=O)=O  O     905.5
COCCC(=O)[OH+]C(C)CS(C)(=O)=O  O     824.9

### CCc1nc2ccc(-c3ccccc3)cc2[nH]1

ion formed                         atom  proton affinity (kJ/mol)
CCc1[nH]c2cc(-c3ccccc3)ccc2[nH+]1  N     983.4

### CSc1cccc(C(=O)NCO)c1

ion formed                atom  proton affinity (kJ/mol)
CSc1cccc(C(=[OH+])NCO)c1  O     897.4
C[SH+]c1cccc(C(=O)NCO)c1  S     828.4